Enthalpies of isomers of C9H6N4 (calculated, isolated molecules, 298.15 K, from a machine-learned potential, ±0.6 kcal/mol)

{"isomer": "c1cnc2ncc3c[nH]nc3c2c1", "enthalpy_above_the_lowest_of_these_kcal_per_mol": 0.0}
{"isomer": "c1cnc2c(c1)nnc1[nH]ccc12", "enthalpy_above_the_lowest_of_these_kcal_per_mol": 7.1}
{"isomer": "C(#Cc1nnc[nH]1)c1ccccn1", "enthalpy_above_the_lowest_of_these_kcal_per_mol": 43.7}
{"isomer": "C(#Cc1ccn[nH]1)c1cccnn1", "enthalpy_above_the_lowest_of_these_kcal_per_mol": 67.4}
{"isomer": "C(#Cn1ncnn1)c1ccccc1", "enthalpy_above_the_lowest_of_these_kcal_per_mol": 71.8}
{"isomer": "C(#Cn1cnnn1)c1ccccc1", "enthalpy_above_the_lowest_of_these_kcal_per_mol": 72.5}